Computed enthalpies of isomers (gas phase, 298.15 K)

**C16H30ClN5OS (±0.3 kcal/mol)**

isomer,enthalpy above the lowest of these (kcal/mol)
C[C@@H](CN(C)C)N(C[C@@H]1CC[C@H](O)CC[C@@H]1CN)c1nsc(Cl)n1,1.4
C[C@@H](CN(C)C)N(C[C@@H]1CC[C@@H](O)CC[C@@H]1CN)c1nsc(Cl)n1,1.0
C[C@@H](CN(C)C)N(C[C@@H]1CC[C@@H](O)CC[C@H]1CN)c1nsc(Cl)n1,0.0
C[C@@H](CN(C)C)N(C[C@@H]1CC[C@H](O)CC[C@H]1CN)c1nsc(Cl)n1,2.3

**C11H14 (±0.5 kcal/mol)**

isomer,enthalpy above the lowest of these (kcal/mol)
C=CC[C@@H]1CCC=C1C#CC,13.6
C#C[C@@H]1CCC=C1C1CCC1,24.2
C=CCC1=CCC[C@@H]1C#CC,16.5
CC#C[C@@H]1CCC=C1C1CC1,22.5
C1=C[C@@H]2C=C(C3CC3)[C@H](C1)C2,0.0

**C6H10F2 (±0.18 kcal/mol)**

isomer,enthalpy above the lowest of these (kcal/mol)
F[C@@H]1CCC[C@H](F)C1,0.5
F[C@@H]1CCC[C@@H](F)C1,0.0

**C10H14F2N4O5S (±0.3 kcal/mol)**

isomer,enthalpy above the lowest of these (kcal/mol)
C=C[C@@]1([C@@H](O)c2nonc2S(=O)(=O)NC)C[C@H](O)N1C(F)F,1.7
C=C[C@@]1([C@H](O)c2nonc2S(=O)(=O)NC)C[C@@H](O)N1C(F)F,3.0
C=C[C@@]1([C@@H](O)c2nonc2S(=O)(=O)NC)C[C@@H](O)N1C(F)F,3.0
C=C[C@@]1([C@H](O)c2nonc2S(=O)(=O)NC)C[C@H](O)N1C(F)F,0.0

**C10H10O2 (±0.5 kcal/mol)**

isomer,enthalpy above the lowest of these (kcal/mol)
C#CC[C@@H](O)/C=C/C(=O)C#CC,98.0
O=C(O)C/C=C/c1ccccc1,0.0

**C7H10N4O2S (±0.6 kcal/mol)**

isomer,enthalpy above the lowest of these (kcal/mol)
C=C(C)c1nnnc(S(C)(=O)=O)c1N,16.8
C#Cc1nn[nH]c1[C@@H](CN)S(C)(=O)=O,24.5
NCN(C(=O)[C@@H]1C[C@@H]1O)c1cnns1,2.6
O=S(=O)(c1ncccn1)[C@@H]1CCNN1,9.7
CC(=O)NC1(Oc2nnns2)CCC1,0.0

**C15H20O3 (±0.3 kcal/mol)**

isomer,enthalpy above the lowest of these (kcal/mol)
C=C[C@@H](OC/C=C\CCO)c1ccc(OC)cc1,0.0
C=C[C@@H](OC/C=C/CCO)c1ccc(OC)cc1,1.1

**C3H7FN2 (±0.16 kcal/mol)**

isomer,enthalpy above the lowest of these (kcal/mol)
N[C@@H]1N[C@@H]1CF,1.5
N[C@@H]1N[C@H]1CF,0.0